Computed geometry (gas phase, Å, at the energy minimum):

C=C[C@@H](Br)O/C=C/c1ccc(C(F)(F)F)cc1, C12H10BrF3O

27
C12H10BrF3O
C 0.508 -0.299 -0.347
F -5.285 1.432 1.768
H -0.975 -0.603 1.948
H 3.108 -0.388 -0.587
H 1.097 0.220 -1.090
H 6.409 -1.995 -0.185
H 5.459 -0.410 -0.151
C -1.437 0.039 1.212
Br 2.609 -1.484 -2.769
H 4.356 -3.205 -0.819
H 0.316 -2.065 0.822
C 5.468 -1.480 -0.309
C 3.064 -1.446 -0.834
F -5.313 2.313 -0.200
C 4.363 -2.136 -0.654
F -4.381 3.355 1.434
C -4.561 2.139 0.894
O 2.097 -2.108 -0.095
C -0.781 0.305 0.005
C -1.383 1.187 -0.899
H -3.069 2.439 -1.333
C -2.611 1.768 -0.621
H -3.166 0.399 2.427
H -0.885 1.407 -1.834
C 0.918 -1.470 0.151
C -3.258 1.475 0.574
C -2.668 0.613 1.493

Rotational constants (GHz): 1.066, 0.107, 0.101

C=C[C@@H](Br)O/C=C\c1ccc(C(F)(F)F)cc1, C12H10BrF3O

27
C12H10BrF3O
C -2.034 -0.373 0.263
C 1.922 -3.324 0.100
C 0.461 2.908 -0.813
H -3.092 -0.147 0.239
H -1.123 -4.035 0.912
H 1.717 -2.367 -0.355
C -1.134 0.720 -0.100
H 1.235 -4.889 1.333
H -2.772 1.939 -0.759
H 0.718 -0.198 0.501
C -0.914 2.972 -0.989
H 2.114 1.723 -0.130
C 1.044 1.762 -0.279
H -1.368 3.863 -1.395
C -1.700 1.885 -0.630
F 2.211 4.366 -0.237
C 1.345 4.050 -1.209
Br -0.499 -3.270 3.172
H -2.513 -2.342 0.872
C -1.740 -1.630 0.610
C 0.257 0.678 0.074
H 2.876 -3.788 -0.097
F 0.652 5.155 -1.498
O -0.463 -2.114 0.634
F 2.081 3.754 -2.292
C 1.029 -3.930 0.880
C -0.309 -3.367 1.192

Rotational constants (GHz): 0.806, 0.122, 0.117

CCO[C@@H](C)[C@@]1(F)N[C@@H](N)[C@H](C(N)=O)C[C@H]1OC(F)(F)F, C11H19F4N3O3

40
C11H19F4N3O3
H -2.133 2.877 -2.406
C -3.923 2.168 -1.448
F 2.683 0.769 -2.613
C 1.514 -2.676 2.560
C 1.013 -1.854 1.366
H 0.351 3.418 -0.251
C -0.391 -1.269 1.550
N 0.656 -3.604 3.043
H 0.941 -4.102 3.866
O 1.582 -0.645 -1.291
N -0.686 -0.388 0.419
H -1.632 -0.029 0.456
C -0.337 1.526 -0.998
H -0.016 3.405 -1.983
C -2.489 1.987 -1.879
C 0.201 0.671 0.151
H -4.011 3.019 -0.775
C 2.026 -0.747 1.092
F 0.342 1.518 1.283
H -0.253 0.914 -1.902
H 0.966 -2.525 0.502
O -1.708 1.758 -0.718
C 1.611 0.130 -0.069
C 2.624 -0.475 -2.109
F 2.503 -1.318 -3.118
H -0.312 -3.561 2.762
F 3.800 -0.693 -1.512
H -4.558 2.342 -2.315
C 0.416 2.832 -1.165
H 2.298 0.966 -0.185
H 3.004 -1.179 0.900
H -4.279 1.279 -0.930
N -1.398 -2.317 1.611
H -2.284 -1.935 1.915
H -2.388 1.132 -2.558
H 1.462 2.660 -1.408
H -1.536 -2.686 0.677
O 2.639 -2.523 3.003
H 2.127 -0.118 1.976
H -0.427 -0.726 2.501

Rotational constants (GHz): 0.332, 0.247, 0.168

CCO[C@@H](C)[C@@]1(F)N[C@H](N)[C@@H](C(N)=O)C[C@@H]1OC(F)(F)F, C11H19F4N3O3

40
C11H19F4N3O3
C -1.972 -0.485 0.595
O -1.298 1.377 -0.869
H -2.621 -0.865 -0.194
C 2.778 1.729 -0.621
F -1.341 2.774 0.871
N 0.500 -1.754 -0.208
C 0.038 -0.596 -0.907
F -0.769 -1.011 -1.971
H 2.371 -1.577 -2.033
H -2.575 0.165 1.226
H -0.937 -0.225 4.421
C -0.832 0.302 -0.026
C 1.990 -0.679 -2.513
H 2.827 -0.106 -2.911
N -1.391 -0.550 3.587
C -1.913 2.407 -0.283
C 1.221 0.161 -1.513
F -1.880 3.440 -1.110
H 1.261 -1.477 0.404
H -2.224 -2.262 1.778
N -1.323 -3.383 -0.278
H 0.812 1.048 -2.001
H 3.622 1.672 0.064
O 0.586 -1.190 2.717
C -0.495 -2.526 0.550
H 0.086 -3.168 1.209
H 1.574 2.949 0.677
H 1.347 -0.967 -3.342
H -0.177 0.718 0.739
F -3.200 2.157 -0.005
C 1.952 2.969 -0.344
H -2.391 -0.596 3.563
H -1.765 -2.836 -1.006
H -0.719 -4.035 -0.764
C -0.626 -1.125 2.623
H 2.565 3.862 -0.469
H 3.177 1.747 -1.639
C -1.398 -1.646 1.417
H 1.105 3.047 -1.024
O 2.036 0.534 -0.412

Rotational constants (GHz): 0.338, 0.289, 0.230